## Conformers (computed, gas phase, atoms numbered as in the SMILES, hydrogens last, ±0.004 eV)

### C1CCC(CN[C@H]2CCS[C@@H]3CCCS[C@@H]32)C1

conformer: shape | energy above the lowest (eV)
1: C3-C4-C5-N6 -63°; C4-C5-N6-C7 166°; C5-N6-C7-C8 -74°; N6 on C7 equatorial; C12 on C11 axial; S15 on C16 equatorial; S10 on C11 equatorial; C7 on C16 axial | 0.000
2: C3-C4-C5-N6 63°; C4-C5-N6-C7 163°; C5-N6-C7-C8 152°; N6 on C7 axial; C12 on C11 equatorial; S15 on C16 axial; S10 on C11 axial; C7 on C16 equatorial | 0.029
3: C3-C4-C5-N6 65°; C4-C5-N6-C7 170°; C5-N6-C7-C8 62°; N6 on C7 equatorial; C12 on C11 axial; S15 on C16 equatorial; S10 on C11 equatorial; C7 on C16 axial | 0.101
4: C3-C4-C5-N6 -178°; C4-C5-N6-C7 171°; C5-N6-C7-C8 66°; N6 on C7 equatorial; C12 on C11 axial; S15 on C16 equatorial; S10 on C11 equatorial; C7 on C16 axial | 0.105
5: C3-C4-C5-N6 -67°; C4-C5-N6-C7 175°; C5-N6-C7-C8 154° | 0.128

### OCC/C=C/C=C/CCO

1: H11-O1-C2-C3 -179°; O1-C2-C3-C4 -176°; C2-C3-C4-C5 -118°; C4-C5-C6-C7 179°; C6-C7-C8-C9 -107° | 0.000
2: H11-O1-C2-C3 -51°; O1-C2-C3-C4 63°; C2-C3-C4-C5 -107°; C4-C5-C6-C7 180°; C6-C7-C8-C9 113° | 0.007
3: H11-O1-C2-C3 -64°; O1-C2-C3-C4 -177°; C2-C3-C4-C5 2°; C4-C5-C6-C7 -179°; C6-C7-C8-C9 108° | 0.038
4: H11-O1-C2-C3 175°; O1-C2-C3-C4 -64°; C2-C3-C4-C5 -121°; C4-C5-C6-C7 -180°; C6-C7-C8-C9 116° | 0.060
5: H11-O1-C2-C3 -63°; O1-C2-C3-C4 -175°; C2-C3-C4-C5 -116°; C4-C5-C6-C7 179°; C6-C7-C8-C9 -121° | 0.061

### OCC/C=C\C=C/CCO

1: H11-O1-C2-C3 -66°; O1-C2-C3-C4 60°; C2-C3-C4-C5 83°; C4-C5-C6-C7 -177°; C6-C7-C8-C9 95° | 0.000
2: H11-O1-C2-C3 -180°; O1-C2-C3-C4 -177°; C2-C3-C4-C5 -106°; C4-C5-C6-C7 -177°; C6-C7-C8-C9 -99° | 0.002
3: H11-O1-C2-C3 59°; O1-C2-C3-C4 61°; C2-C3-C4-C5 -129°; C4-C5-C6-C7 -178°; C6-C7-C8-C9 -98° | 0.035
4: H11-O1-C2-C3 64°; O1-C2-C3-C4 179°; C2-C3-C4-C5 -97°; C4-C5-C6-C7 -179°; C6-C7-C8-C9 85° | 0.071
5: H11-O1-C2-C3 179°; O1-C2-C3-C4 175°; C2-C3-C4-C5 105°; C4-C5-C6-C7 178°; C6-C7-C8-C9 105° | 0.073

### O=C(C1CCCCC1)n1cncn1

1: O1-C2-C3-C4 -99°; O1-C2-N9-C10 2°; C2 on C3 equatorial | 0.000
2: O1-C2-C3-C4 -116°; O1-C2-N9-C10 0°; C2 on C3 equatorial | 0.094
3: O1-C2-C3-C4 -98°; O1-C2-N9-C10 -179°; C2 on C3 equatorial | 0.229
4: O1-C2-C3-C4 103°; O1-C2-N9-C10 -3° | 0.249
5: O1-C2-C3-C4 15°; O1-C2-N9-C10 -171°; C2 on C3 axial | 0.279

### CS(=O)(=O)[C@H]1CC[C@H](S(C)(=O)=O)[C@H](S(N)(=O)=O)C1

1: C1-S2-C5-C6 68°; C7-C8-S9-C10 71°; C8-C13-S14-N15 66°; C13-S14-N15-H32 65°; S2 on C5 equatorial; S9 on C8 equatorial; S14 on C13 axial; hydrogen bond N15-H···O12 2.04 Å | 0.000
2: C1-S2-C5-C6 173°; C7-C8-S9-C10 121°; C8-C13-S14-N15 -102°; C13-S14-N15-H32 81°; S2 on C5 axial; S9 on C8 axial; S14 on C13 equatorial; hydrogen bond N15-H···O12 2.07 Å | 0.007
3: C1-S2-C5-C6 -66°; C7-C8-S9-C10 71°; C8-C13-S14-N15 65°; C13-S14-N15-H32 65°; S2 on C5 equatorial; S9 on C8 equatorial; S14 on C13 axial; hydrogen bond N15-H···O11 2.05 Å | 0.093
4: C1-S2-C5-C6 66°; C7-C8-S9-C10 -179°; C8-C13-S14-N15 -38°; C13-S14-N15-H32 -146°; S2 on C5 equatorial; S9 on C8 equatorial; S14 on C13 axial; hydrogen bond N15-H···O12 2.05 Å | 0.103
5: C1-S2-C5-C6 163°; C7-C8-S9-C10 69°; C8-C13-S14-N15 68°; C13-S14-N15-H32 63°; hydrogen bond N15-H···O12 2.04 Å | 0.132

### CS(=O)(=O)[C@H]1CC[C@H](S(C)(=O)=O)[C@@H](S(N)(=O)=O)C1

1: C1-S2-C5-C6 175°; C7-C8-S9-C10 -78°; C8-C13-S14-N15 41°; C13-S14-N15-H32 -90°; S2 on C5 equatorial; S9 on C8 equatorial; S14 on C13 equatorial; hydrogen bond N15-H···O11 2.04 Å | 0.000
2: C1-S2-C5-C6 63°; C7-C8-S9-C10 162°; C8-C13-S14-N15 -179°; C13-S14-N15-H32 -112° | 0.002
3: C1-S2-C5-C6 178°; C7-C8-S9-C10 51°; C8-C13-S14-N15 -84°; C13-S14-N15-H32 90°; S2 on C5 equatorial; S9 on C8 equatorial; S14 on C13 equatorial; hydrogen bond N15-H···O12 2.03 Å | 0.048
4: C1-S2-C5-C6 169°; C7-C8-S9-C10 161°; C8-C13-S14-N15 61°; C13-S14-N15-H32 109° | 0.048
5: C1-S2-C5-C6 -68°; C7-C8-S9-C10 -80°; C8-C13-S14-N15 40°; C13-S14-N15-H32 140°; S2 on C5 equatorial; S9 on C8 equatorial; S14 on C13 equatorial; hydrogen bond N15-H···O12 2.03 Å | 0.049